# Deprotonation enthalpies (calculated, gas phase, 298.15 K, ±0.03 eV)

## O=S(=O)(c1ccccc1)C1CCCCN1

ion formed: atom | deprotonation enthalpy (eV)
O=S(=O)(c1ccccc1)[C-]1CCCCN1: C | 15.946

## CC(=O)NCOc1cccc(Cl)c1

CC(=O)[N-]COc1cccc(Cl)c1: N | 15.006
[CH2-]C(=O)NCOc1cccc(Cl)c1: C | 15.823